Bonds broken and formed (computed, isolated molecules, 298.15 K, bond dissociation enthalpies in kcal/mol, machine-learned potential, ±0.6 kcal/mol)

CC(C)(C)C=COCc1ccc(C#N)cc1 + F -> CF + CC(C)C=COCc1ccc(C#N)cc1
Broken: C-C in CC(C)(C)C=COCc1ccc(C#N)cc1 74.0, F-H in F 136.3
Formed: C-F in CF 110.3, C-H in CC(C)C=COCc1ccc(C#N)cc1 84.1
ΔH = 210.3 - 194.4 = 15.9 kcal/mol

C=CC(=O)CCCO + C -> C=CC(=O)CC + CCO
Broken: C-C in C=CC(=O)CCCO 85.5, C-H in C 104.7
Formed: C-C in C=CC(=O)CC 84.8, C-H in CCO 101.9
ΔH = 190.2 - 186.7 = 3.5 kcal/mol